## Bonds broken and formed (computed, gas phase, 298.15 K, bond dissociation enthalpies in kcal/mol, from a machine-learned potential, ±0.6 kcal/mol)

CC(C)(C)c1cc([N+](=O)[O-])ccn1 + ClCl → CC(C)(CCl)c1cc([N+](=O)[O-])ccn1 + Cl
Broken: C-H in CC(C)(C)c1cc([N+](=O)[O-])ccn1 102.5, Cl-Cl in ClCl 57.8
Formed: C-Cl in CC(C)(CCl)c1cc([N+](=O)[O-])ccn1 86.3, H-Cl in Cl 103.0
ΔH = 160.3 - 189.3 = -29.0 kcal/mol

CNC(=O)C(N)Oc1ccccc1 + [H][H] → CNC=O + NCOc1ccccc1
Broken: C-C in CNC(=O)C(N)Oc1ccccc1 83.8, H-H in [H][H] 104.1
Formed: C-H in CNC=O 94.2, C-H in NCOc1ccccc1 96.2
ΔH = 187.9 - 190.4 = -2.5 kcal/mol